**Geometry of c1ccc(S[C@H]2CC[C@@H]3NCCC[C@@H]32)cc1, C14H19NS (computed, isolated molecules, Å, at the energy minimum)**

35
C14H19NS
C 0.697 1.969 -1.330
H -2.422 -2.533 3.891
H 2.570 1.180 -1.482
S -1.312 -1.450 -1.531
H 2.066 2.964 0.762
H -3.834 -0.938 2.632
H 2.276 -0.078 0.756
C -2.216 -2.333 2.849
C 0.445 1.560 -2.773
H -3.343 -0.467 0.248
C -3.009 -1.437 2.142
H 2.085 0.925 2.184
C 1.838 0.856 1.123
H -0.123 -0.023 1.425
C 0.169 -0.406 -1.340
C -0.897 -2.726 0.871
H -0.549 -3.685 2.755
H 0.307 2.964 -1.103
C 0.614 0.035 -2.757
N 2.136 1.997 -1.068
H 1.655 -0.245 -2.922
H -1.138 1.130 -0.611
H 1.119 2.059 -3.467
C 2.449 2.022 0.357
C -0.072 0.893 -0.538
H 0.934 -1.022 -0.866
C -1.160 -2.978 2.211
H -0.087 -3.233 0.365
C -2.740 -1.172 0.802
H 0.033 -0.453 -3.539
H -0.580 1.816 -3.044
H 3.533 2.042 0.470
C -1.678 -1.809 0.163
C 0.325 0.844 0.937
H -0.089 1.729 1.430

Rotational constants (GHz): 0.844, 0.341, 0.281